Conformers, computed (gas phase, atoms numbered as in the SMILES, hydrogens last, machine-learned potential, ±0.1 kcal/mol):

COC(=O)C1(/N=N/[C@]2(OC)[C@H](N)[C@@H]2OC(F)(F)F)CCCCC1:

conformer: shape | ΔE (kcal/mol)
- 1: C1-O2-C3-O4 4°; O2-C3-C5-N6 83°; C3-C5-N6-N7 2°; N6-N7-C8-O9 1°; N7-C8-O9-C10 -76°; C3 on C5 equatorial; N6 on C5 axial | 0.00
- 2: C1-O2-C3-O4 1°; O2-C3-C5-N6 73°; C3-C5-N6-N7 -127°; N6-N7-C8-O9 -1°; N7-C8-O9-C10 74°; C3 on C5 axial; N6 on C5 equatorial | 0.52
- 3: C1-O2-C3-O4 -2°; O2-C3-C5-N6 -64°; C3-C5-N6-N7 168°; N6-N7-C8-O9 -178°; N7-C8-O9-C10 69°; C3 on C5 axial; N6 on C5 equatorial; hydrogen bond N12-H···N6 2.19 Å | 1.35
- 4: C1-O2-C3-O4 4°; O2-C3-C5-N6 78°; C3-C5-N6-N7 5°; N6-N7-C8-O9 -84°; N7-C8-O9-C10 75°; C3 on C5 axial; N6 on C5 equatorial; hydrogen bond N12-H···N7 2.25 Å | 3.67
- 5: C1-O2-C3-O4 5°; O2-C3-C5-N6 66°; C3-C5-N6-N7 26°; N6-N7-C8-O9 101°; N7-C8-O9-C10 -73°; C3 on C5 axial; N6 on C5 equatorial | 4.59

COC(=O)[C@@]1(/N=N/[C@@H]2CCCCC[C@H](O)C2)CCOC[C@@H]1OC:

- 1: C1-O2-C3-O4 3°; O2-C3-C5-N6 103°; C3-C5-N6-N7 -46°; N6-N7-C8-C9 -125°; C13-C14-O15-H39 173°; C3 on C5 axial; N6 on C5 equatorial; O22 on C21 axial | 0.00
- 2: C1-O2-C3-O4 5°; O2-C3-C5-N6 78°; C3-C5-N6-N7 11°; N6-N7-C8-C9 102°; C13-C14-O15-H39 52°; C3 on C5 axial; N6 on C5 equatorial; O22 on C21 axial | 0.43
- 3: C1-O2-C3-O4 2°; O2-C3-C5-N6 78°; C3-C5-N6-N7 114°; N6-N7-C8-C9 -114°; C13-C14-O15-H39 -58°; C3 on C5 axial; N6 on C5 equatorial; O22 on C21 axial | 1.74
- 4: C1-O2-C3-O4 -2°; O2-C3-C5-N6 85°; C3-C5-N6-N7 120°; N6-N7-C8-C9 -129°; C13-C14-O15-H39 -67° | 2.30
- 5: C1-O2-C3-O4 1°; O2-C3-C5-N6 161°; C3-C5-N6-N7 86°; N6-N7-C8-C9 -104°; C13-C14-O15-H39 50°; C3 on C5 equatorial; N6 on C5 axial; O22 on C21 equatorial | 2.75